Calculated reaction thermochemistry (isolated molecules, 298.15 K, ±0.03 eV)

reaction: reaction enthalpy (eV)
- CC(O)(O)c1ccccc1 + ClCl = CC(O)(O)c1ccc(Cl)cc1 + Cl: -1.281
- CC(O)(O)c1ccccc1 + O[N+](=O)[O-] = CC(O)(O)c1cccc([N+](=O)[O-])c1 + O: -1.328
- CC(O)(O)c1ccccc1 + ClCl = CC(O)(O)c1cccc(Cl)c1 + Cl: -1.281
- CC(O)(O)c1ccccc1 + C = CC + OC(O)c1ccccc1: 0.363
- CC(O)(O)c1ccccc1 + C = CC(O)O + Cc1ccccc1: 0.262
- CC(O)(O)c1ccccc1 = C=C(O)c1ccccc1 + O: 0.664
- CC(O)(O)c1ccccc1 + ClCl = OC(O)(CCl)c1ccccc1 + Cl: -1.218
- CC(O)(O)c1ccccc1 + O[N+](=O)[O-] = CC(O)(O)c1ccc([N+](=O)[O-])cc1 + O: -1.329
- CC(O)(O)c1ccco1 + ClCl = CC(O)(O)c1ccc(Cl)o1 + Cl: -1.120
- CC(O)(O)c1ccco1 = C=C(O)c1ccco1 + O: 0.585
- CC(O)(O)c1ccco1 + C = CC(O)O + Cc1ccco1: 0.156
- CC(O)(O)c1ccco1 + O[N+](=O)[O-] = CC(O)(O)c1occc1[N+](=O)[O-] + O: -1.199
- CC(O)(O)c1ccco1 + ClCl = CC(O)(O)c1cc(Cl)co1 + Cl: -1.097
- CC(O)(O)c1ccco1 + ClCl = OC(O)(CCl)c1ccco1 + Cl: -1.187
- CC(O)(O)c1ccco1 + O[N+](=O)[O-] = CC(O)(O)c1ccc([N+](=O)[O-])o1 + O: -1.106
- CC(O)(O)c1ccco1 + C = CC + OC(O)c1ccco1: 0.370
- CC(O)(O)c1cccs1 + C = CC(O)O + Cc1cccs1: 0.243
- CC(O)(O)c1cccs1 + ClCl = OC(O)(CCl)c1cccs1 + Cl: -1.215
- CC(O)(O)c1cccs1 + ClCl = CC(O)(O)c1ccc(Cl)s1 + Cl: -1.107
- CC(O)(O)c1cccs1 + ClCl = CC(O)(O)c1sccc1Cl + Cl: -1.165
- CC(O)(O)c1cccs1 + O[N+](=O)[O-] = CC(O)(O)c1ccc([N+](=O)[O-])s1 + O: -1.163
- CC(O)(O)c1cccs1 = C=C(O)c1cccs1 + O: 0.632
- CC(O)(O)c1cccs1 + C = CC + OC(O)c1cccs1: 0.373
- CC(O)(O)c1cccs1 + O[N+](=O)[O-] = CC(O)(O)c1sccc1[N+](=O)[O-] + O: -1.168
- CCC(O)(O)CCC(=O)O = CCC(O)(O)CC + O=C=O: -0.195
- CCC(O)(O)CCC(=O)O + CN = CCC(O)(O)CCC(=O)NC + O: -0.333
- CCC(O)(O)CCC(=O)O + C = CCC(=O)O + CCC(C)(O)O: 0.184
- CCC(O)(O)CCC(=O)O + ClCl = CCC(O)(O)CC(Cl)C(=O)O + Cl: -1.101
- CCC(O)(O)CCC(=O)O = CCC(O)=CCC(=O)O + O: 0.675
- CCC(O)(O)CCC(=O)O + CO = CCC(O)(O)CCC(=O)OC + O: -0.223
- CCC(O)(O)CCC(=O)O + C = CCC(O)O + CCCC(=O)O: 0.412
- CCC(O)(O)CCC(=O)O + ClCl = O=C(O)CCC(O)(O)CCCl + Cl: -1.166